Deprotonation enthalpies, computed (gas phase, 298.15 K, from a machine-learned potential, ±0.02 eV):

COCC(N)C(=O)NCc1ccc(F)cc1

ion formed: atom; deprotonation enthalpy (eV)
- COCC(N)C(=O)[N-]Cc1ccc(F)cc1: N; 15.119
- COC[C-](N)C(=O)NCc1ccc(F)cc1: C; 15.843
- COCC([NH-])C(=O)NCc1ccc(F)cc1: N; 16.252

CSc1ccc(C(N)=O)[nH]1

- CSc1ccc(C(N)=O)[n-]1: N; 14.780
- CSc1ccc(C([NH-])=O)[nH]1: N; 15.244

CC(CC(F)(F)F)P(=O)(O)O

- CC(CC(F)(F)F)P(=O)([O-])O: O; 14.030

CC(=O)NC1CCC(Cl)C1

- CC(=O)[N-]C1CCC(Cl)C1: N; 15.312
- [CH2-]C(=O)NC1CCC(Cl)C1: C; 16.086

NC(CO)C(=O)NCC=O

- NC(CO)C(=O)[N-]CC=O: N; 14.945
- NC(CO)C(=O)N[CH-]C=O: C; 15.043
- N[C-](CO)C(=O)NCC=O: C; 15.790

C=CCOC(=O)NCCN

- C=CCOC(=O)[N-]CCN: N; 15.412
- C=CCOC(=O)NCC[NH-]: N; 16.517

C#CCCC(=O)F

- C#CC[CH-]C(=O)F: C; 15.445
- [C-]#CCCC(=O)F: C; 16.172

C#Cc1cc(C2CC2)n[nH]1

- C#Cc1cc(C2CC2)n[n-]1: N; 14.992
- [C-]#Cc1cc(C2CC2)n[nH]1: C; 15.814